Computed proton affinities (gas phase, 298.15 K, machine-learned potential, ±0.02 eV)

Oc1ccc(O)nc1:

| ion formed | atom | proton affinity (eV) |
| --- | --- | --- |
| Oc1ccc(O)[nH+]c1 | N | 9.457 |
| Oc1ccc([OH2+])nc1 | O | 7.711 |
| Oc1ccc([OH2+])cn1 | O | 7.524 |

Oc1ccc(S)nc1:

| ion formed | atom | proton affinity (eV) |
| --- | --- | --- |
| Oc1ccc(S)[nH+]c1 | N | 9.524 |
| Oc1ccc([SH2+])nc1 | S | 8.223 |
| [OH2+]c1ccc(S)nc1 | O | 7.451 |

Sc1ccc(Cl)nc1:

| ion formed | atom | proton affinity (eV) |
| --- | --- | --- |
| Sc1ccc(Cl)[nH+]c1 | N | 9.308 |
| [SH2+]c1ccc(Cl)nc1 | S | 7.785 |

C#Cc1cc(C)ccn1:

| ion formed | atom | proton affinity (eV) |
| --- | --- | --- |
| C#Cc1cc(C)cc[nH+]1 | N | 9.825 |

C#Cc1cc(F)ccn1:

| ion formed | atom | proton affinity (eV) |
| --- | --- | --- |
| C#Cc1cc(F)cc[nH+]1 | N | 9.498 |

C#Cc1cc(N)ccn1:

| ion formed | atom | proton affinity (eV) |
| --- | --- | --- |
| C#Cc1cc(N)cc[nH+]1 | N | 10.170 |
| C#Cc1cc([NH3+])ccn1 | N | 8.633 |

C#Cc1cc(O)ccn1:

| ion formed | atom | proton affinity (eV) |
| --- | --- | --- |
| C#Cc1cc(O)cc[nH+]1 | N | 9.815 |
| C#Cc1cc([OH2+])ccn1 | O | 7.236 |